**Conformers (calculated, gas phase, atoms numbered as in the SMILES, hydrogens last, machine-learned potential, ±0.4 kJ/mol)**

**CS/C=C/C=C\CC(C)=O**

| conformer | shape | relative energy (kJ/mol) |
| --- | --- | --- |
| 1 | C1-S2-C3-C4 -160°; C3-C4-C5-C6 177°; C5-C6-C7-C8 -103°; C6-C7-C8-C9 81° | 0.00 |
| 2 | C1-S2-C3-C4 -174°; C3-C4-C5-C6 179°; C5-C6-C7-C8 -105°; C6-C7-C8-C9 80° | 0.41 |
| 3 | C1-S2-C3-C4 -151°; C3-C4-C5-C6 179°; C5-C6-C7-C8 -152°; C6-C7-C8-C9 171° | 2.04 |
| 4 | C1-S2-C3-C4 151°; C3-C4-C5-C6 -180°; C5-C6-C7-C8 -140°; C6-C7-C8-C9 168° | 2.26 |
| 5 | C1-S2-C3-C4 -179°; C3-C4-C5-C6 -179°; C5-C6-C7-C8 -76°; C6-C7-C8-C9 -69° | 2.33 |

**CS/C=C\C=C\CC(C)=O**

| conformer | shape | relative energy (kJ/mol) |
| --- | --- | --- |
| 1 | C1-S2-C3-C4 -167°; C3-C4-C5-C6 -177°; C5-C6-C7-C8 112°; C6-C7-C8-C9 -86° | 0.00 |
| 2 | C1-S2-C3-C4 -160°; C3-C4-C5-C6 -177°; C5-C6-C7-C8 -132°; C6-C7-C8-C9 164° | 0.98 |
| 3 | C1-S2-C3-C4 175°; C3-C4-C5-C6 178°; C5-C6-C7-C8 128°; C6-C7-C8-C9 -164° | 1.23 |
| 4 | C1-S2-C3-C4 162°; C3-C4-C5-C6 176°; C5-C6-C7-C8 -112°; C6-C7-C8-C9 -47° | 3.02 |
| 5 | C1-S2-C3-C4 180°; C3-C4-C5-C6 180°; C5-C6-C7-C8 110°; C6-C7-C8-C9 45° | 3.30 |

**CO[C@H](C)c1cccc(F)c1**

| conformer | shape | relative energy (kJ/mol) |
| --- | --- | --- |
| 1 | C1-O2-C3-C4 -169°; O2-C3-C5-C6 -140° | 0.00 |
| 2 | C1-O2-C3-C4 -71°; O2-C3-C5-C6 -156° | 7.81 |
| 3 | C1-O2-C3-C4 62°; O2-C3-C5-C6 139° | 12.16 |